**Computed reaction energies (gas phase, 298.15 K, ±0.8 kcal/mol)**

reaction: reaction enthalpy (kcal/mol); ΔG (kcal/mol)
- C#CC1CCCC(O)O1 + chlorine, ClCl ⇌ C#CC1CC(Cl)CC(O)O1 + hydrogen chloride, Cl: -30.0; -29.6
- C#CC1CCCC(O)O1 + chlorine, ClCl ⇌ C#CC1OC(O)CCC1Cl + hydrogen chloride, Cl: -29.0; -28.3
- C#CC1CCCC(O)O1 + methane, C ⇌ acetylene, C#C + CC1CCCC(O)O1: 2.7; 2.8
- C#CC1CCCC(O)O1 + hydrogen, [H][H] ⇌ C=CC1CCCC(O)O1: -42.9; -33.9
- CC(=O)CC=CC(=O)CC(C)=O + chlorine, ClCl ⇌ CC(=O)CC(=O)C=CCC(=O)CCl + hydrogen chloride, Cl: -25.7; -24.6
- CC(=O)CC=CC(=O)CC(C)=O + methylamine, CN ⇌ CN=C(C=CCC(C)=O)CC(C)=O + water, O: -1.6; -0.5
- CC(=O)CC=CC(=O)CC(C)=O + hydrogen, [H][H] ⇌ CC(=O)CCCC(=O)CC(C)=O: -29.1; -20.1
- CC(=O)CC=CC(=O)CC(C)=O + bromine, BrBr ⇌ CC(=O)CC(=O)C(Br)C(Br)CC(C)=O: -24.4; -12.5
- O=C(O)C1CCCCS1 + methane, C ⇌ CC1CCCCS1 + formic acid, O=CO: 5.8; 4.0
- O=C(O)C1CCCCS1 + chlorine, ClCl ⇌ O=C(O)C1SCCCC1Cl + hydrogen chloride, Cl: -32.0; -31.1
- O=C(O)C1CCCCS1 + methylamine, CN ⇌ CNC(=O)C1CCCCS1 + water, O: -9.0; -8.4
- O=C(O)C1CCCCS1 ⇌ C1CCSCC1 + carbon dioxide, O=C=O: -8.2; -18.8
- C[Si](C)(C)OC(=O)CC(=O)O + methane, C ⇌ CCC(=O)O[Si](C)(C)C + formic acid, O=CO: 6.3; 3.9
- C[Si](C)(C)OC(=O)CC(=O)O + chlorine, ClCl ⇌ C[Si](C)(CCl)OC(=O)CC(=O)O + hydrogen chloride, Cl: -25.2; -24.6
- C[Si](C)(C)OC(=O)CC(=O)O + chlorine, ClCl ⇌ C[Si](C)(C)OC(=O)C(Cl)C(=O)O + hydrogen chloride, Cl: -21.7; -20.6
- C[Si](C)(C)OC(=O)CC(=O)O + methylamine, CN ⇌ CNC(=O)CC(=O)O[Si](C)(C)C + water, O: -9.7; -9.0
- CC(=O)SCc1ccc(F)cc1 + chlorine, ClCl ⇌ O=C(CCl)SCc1ccc(F)cc1 + hydrogen chloride, Cl: -21.8; -21.1
- CC(=O)SCc1ccc(F)cc1 + chlorine, ClCl ⇌ CC(=O)SC(Cl)c1ccc(F)cc1 + hydrogen chloride, Cl: -25.4; -25.0
- CC(=O)SCc1ccc(F)cc1 + nitric acid, O[N+](=O)[O-] ⇌ CC(=O)SCc1ccc(F)cc1[N+](=O)[O-] + water, O: -27.2; -25.3
- CC(=O)SCc1ccc(F)cc1 + nitric acid, O[N+](=O)[O-] ⇌ CC(=O)SCc1ccc(F)c([N+](=O)[O-])c1 + water, O: -23.4; -21.8
- CSc1nc2ccc(Cl)cc2[nH]1 + chlorine, ClCl ⇌ ClCSc1nc2ccc(Cl)cc2[nH]1 + hydrogen chloride, Cl: -25.0; -23.9
- CSc1nc2ccc(Cl)cc2[nH]1 + chlorine, ClCl ⇌ CSc1nc2c(Cl)cc(Cl)cc2[nH]1 + hydrogen chloride, Cl: -27.9; -27.4
- CSc1nc2ccc(Cl)cc2[nH]1 + hydrogen peroxide, OO ⇌ CS(=O)c1nc2ccc(Cl)cc2[nH]1 + water, O: -48.3; -46.6
- CSc1nc2ccc(Cl)cc2[nH]1 + nitric acid, O[N+](=O)[O-] ⇌ CSc1nc2ccc(Cl)c([N+](=O)[O-])c2[nH]1 + water, O: -25.6; -23.9
- O=[N+]([O-])c1ccc(C2=NCCO2)cc1 + chlorine, ClCl ⇌ O=[N+]([O-])c1ccc(C2=NCCO2)c(Cl)c1 + hydrogen chloride, Cl: -23.1; -22.2
- O=[N+]([O-])c1ccc(C2=NCCO2)cc1 + chlorine, ClCl ⇌ O=[N+]([O-])c1ccc(C2=NC(Cl)CO2)cc1 + hydrogen chloride, Cl: -30.4; -29.1
- O=[N+]([O-])c1ccc(C2=NCCO2)cc1 + chlorine, ClCl ⇌ O=[N+]([O-])c1ccc(C2=NCC(Cl)O2)cc1 + hydrogen chloride, Cl: -31.5; -30.2
- O=[N+]([O-])c1ccc(C2=NCCO2)cc1 + chlorine, ClCl ⇌ O=[N+]([O-])c1ccc(C2=NCCO2)cc1Cl + hydrogen chloride, Cl: -22.0; -21.6